Calculated bonds broken and formed (isolated molecules, 298.15 K, bond dissociation enthalpies in kJ/mol, machine-learned potential, ±1.8 kJ/mol)

CSC=CBr + hydrogen peroxide (OO) -> CSC=C(O)Br + water (O)
Broken: C-H in CSC=CBr 457.8, O-O in hydrogen peroxide (OO) 209.5
Formed: C-O in CSC=C(O)Br 441.7, H-O in water (O) 496.4
ΔH = 667.3 - 938.1 = -270.8 kJ/mol